Conformers, computed (gas phase, atoms numbered as in the SMILES, hydrogens last, ±0.4 kJ/mol)

O=C(/C=C\[C@@H](O)Br)c1ccc([N+](=O)[O-])cc1:

conformer: shape, energy above the lowest (kJ/mol)
1: O1-C2-C3-C4 -11°; C3-C4-C5-O6 -20°; C4-C5-O6-H20 43°; O1-C2-C8-C9 -19°; C10-C11-N12-O13 178°; hydrogen bond O6-H···O1 1.69 Å, 0.0
2: O1-C2-C3-C4 16°; C3-C4-C5-O6 -38°; C4-C5-O6-H20 43°; O1-C2-C8-C9 -158°; C10-C11-N12-O13 -180°; hydrogen bond O6-H···O1 1.69 Å, 1.0
3: O1-C2-C3-C4 17°; C3-C4-C5-O6 143°; C4-C5-O6-H20 -179°; O1-C2-C8-C9 18°; C10-C11-N12-O13 179°, 8.2
4: O1-C2-C3-C4 -16°; C3-C4-C5-O6 149°; C4-C5-O6-H20 -176°; O1-C2-C8-C9 -20°; C10-C11-N12-O13 178°, 9.7

CNC[P@@](C)c1cnc[nH]1:

1: C1-N2-C3-P4 -176°; N2-C3-P4-C5 -46°; C3-P4-C6-C7 147°; hydrogen bond N10-H···N2 2.11 Å, 0.0
2: C1-N2-C3-P4 -178°; N2-C3-P4-C5 -175°; C3-P4-C6-C7 -139°; hydrogen bond N10-H···N2 2.20 Å, 5.5
3: C1-N2-C3-P4 167°; N2-C3-P4-C5 -64°; C3-P4-C6-C7 125°, 9.5
4: C1-N2-C3-P4 180°; N2-C3-P4-C5 76°; C3-P4-C6-C7 -67°, 15.5

O=[N+]([O-])/C=C/C1CCC1:

1: O1-N2-C4-C5 0°; C4-C5-C6-C7 129°, 0.0
2: O1-N2-C4-C5 -180°; C4-C5-C6-C7 132°, 3.0
3: O1-N2-C4-C5 0°; C4-C5-C6-C7 52°, 8.7
4: O1-N2-C4-C5 0°; C4-C5-C6-C7 52°, 14.9

18
O=[N+]([O-])/C=C/C1CCC1 conformer 1, 0.0 kJ/mol
O 3.3283 1.6641 -0.1588
N 2.4454 2.2349 -0.7819
O 2.5931 3.2692 -1.4226
C 1.1029 1.6745 -0.7879
C 0.8287 0.5509 -0.1341
C -0.5138 -0.0725 -0.1012
C -0.6298 -1.5782 -0.4561
C -1.6967 -1.7104 0.6508
C -1.1250 -0.4232 1.2810
H 0.4160 2.2705 -1.3649
H 1.6347 0.0649 0.4036
H -1.2263 0.5069 -0.6894
H -0.9008 -1.8308 -1.4781
H 0.2858 -2.1044 -0.1864
H -2.6970 -1.5450 0.2548
H -1.6965 -2.6146 1.2529
H -1.8118 0.2958 1.7202
H -0.3371 -0.6525 1.9983

18
O=[N+]([O-])/C=C/C1CCC1 conformer 2, 3.0 kJ/mol
O 0.6146 -2.1392 3.6952
N -0.0814 -1.6340 2.8221
O -1.3037 -1.6225 2.8200
C 0.6380 -1.0099 1.7225
C -0.0177 -0.4296 0.7240
C 0.6509 0.2330 -0.4225
C 0.0476 -0.2074 -1.7872
C -0.8824 1.0237 -1.7428
C 0.0647 1.6482 -0.6961
H 1.7060 -1.0845 1.8394
H -1.1015 -0.4393 0.7574
H 1.7331 0.1664 -0.3268
H -0.4076 -1.1943 -1.8316
H 0.7912 -0.1209 -2.5769
H -1.0356 1.5705 -2.6691
H -1.8538 0.7814 -1.3161
H 0.8135 2.2864 -1.1609
H -0.3758 2.1720 0.1494

18
O=[N+]([O-])/C=C/C1CCC1 conformer 3, 8.7 kJ/mol
O 3.2536 -0.2991 2.0106
N 3.0290 -0.6385 0.8587
O 3.8457 -1.1597 0.1077
C 1.7037 -0.4259 0.2978
C 0.7386 0.1276 1.0250
C -0.6388 0.3715 0.5072
C -1.4344 -0.7896 -0.1470
C -2.0307 0.2355 -1.1338
C -0.8365 1.1590 -0.8160
H 1.6427 -0.7652 -0.7227
H 0.9887 0.4073 2.0404
H -1.2459 0.8265 1.2881
H -2.1087 -1.3543 0.4918
H -0.7582 -1.4774 -0.6532
H -2.9626 0.6516 -0.7553
H -2.1716 -0.0759 -2.1650
H -0.0049 0.9772 -1.4957
H -1.0095 2.2294 -0.7388

18
O=[N+]([O-])/C=C/C1CCC1 conformer 4, 14.9 kJ/mol
O 1.5469 2.4833 2.2751
N 2.0300 1.5651 1.6303
O 3.2177 1.2617 1.6226
C 1.1656 0.7449 0.7958
C -0.1413 0.9819 0.7385
C -1.1104 0.1935 -0.0824
C -1.0411 -1.3504 0.1275
C -0.2725 -1.4900 -1.2047
C -0.6821 -0.0444 -1.5615
H 1.7205 -0.0213 0.2809
H -0.5106 1.8043 1.3383
H -2.1017 0.6215 0.0386
H -2.0312 -1.7986 0.0812
H -0.5395 -1.6856 1.0321
H -0.6030 -2.2741 -1.8806
H 0.8007 -1.5950 -1.0575
H 0.0925 0.6156 -1.9451
H -1.5404 -0.0125 -2.2290

O=[N+]([O-])/C=C\C1CCC1:

1: O1-N2-C4-C5 166°; C4-C5-C6-C7 -167°, 0.0
2: O1-N2-C4-C5 177°; C4-C5-C6-C7 81°, 5.2
3: O1-N2-C4-C5 166°; C4-C5-C6-C7 63°, 13.8

18
O=[N+]([O-])/C=C\C1CCC1 conformer 1, 0.0 kJ/mol
O -3.2994 -2.1989 0.9145
N -2.4180 -1.4029 0.6129
O -2.5785 -0.4155 -0.0935
C -1.1017 -1.6790 1.1561
C 0.0174 -1.0960 0.7247
C 0.2061 -0.0688 -0.3322
C 1.6387 0.2106 -0.8381
C 1.2621 1.7047 -0.9281
C 0.1266 1.4270 0.0799
H -1.1430 -2.4342 1.9221
H 0.9146 -1.4218 1.2413
H -0.4727 -0.2358 -1.1649
H 2.3657 0.0421 -0.0424
H 1.9689 -0.2995 -1.7399
H 2.0168 2.4379 -0.6563
H 0.8606 1.9497 -1.9097
H 0.4689 1.5626 1.1057
H -0.8331 1.9178 -0.0521

18
O=[N+]([O-])/C=C\C1CCC1 conformer 2, 5.2 kJ/mol
O 1.8326 1.6842 -3.1127
N 1.1006 1.1067 -2.3172
O 0.3656 0.1675 -2.5964
C 1.1373 1.5933 -0.9528
C 0.3634 1.1236 0.0269
C -0.6696 0.0475 -0.0198
C -0.0544 -1.3818 0.0501
C -0.3127 -1.3790 1.5725
C -1.3179 -0.2270 1.3591
H 1.8589 2.3834 -0.8353
H 0.5320 1.6036 0.9857
H -1.3437 0.2140 -0.8552
H -0.6884 -2.0920 -0.4757
H 0.9691 -1.4925 -0.2979
H -0.6843 -2.2941 2.0259
H 0.5673 -1.0468 2.1219
H -2.3331 -0.5999 1.2406
H -1.3227 0.5894 2.0801

18
O=[N+]([O-])/C=C\C1CCC1 conformer 3, 13.8 kJ/mol
O 1.6935 0.9810 -3.0967
N 0.9865 0.6507 -2.1518
O 0.2256 1.4013 -1.5559
C 1.0858 -0.7424 -1.7566
C 0.6372 -1.2896 -0.6235
C -0.0684 -0.7484 0.5763
C -1.4808 -0.1084 0.4657
C -1.0719 0.8740 1.5864
C 0.4105 0.5277 1.3180
H 1.6177 -1.3047 -2.5052
H 0.8562 -2.3517 -0.5870
H -0.1227 -1.5583 1.3034
H -1.6155 0.3972 -0.4839
H -2.3206 -0.7725 0.6560
H -1.3648 1.9124 1.4602
H -1.3972 0.5287 2.5662
H 1.0533 0.3597 2.1790
H 0.8758 1.2434 0.6495

C=C[C@@H](O/C=C\S)c1ccccc1:

1: C1-C2-C3-O4 -131°; C2-C3-O4-C5 -169°; C3-O4-C5-C6 -158°; C5-C6-S7-H20 -3°; C2-C3-C8-C9 94°, 0.0
2: C1-C2-C3-O4 -6°; C2-C3-O4-C5 -76°; C3-O4-C5-C6 159°; C5-C6-S7-H20 7°; C2-C3-C8-C9 -56°, 2.4
3: C1-C2-C3-O4 -6°; C2-C3-O4-C5 -76°; C3-O4-C5-C6 165°; C5-C6-S7-H20 4°; C2-C3-C8-C9 128°, 2.4
4: C1-C2-C3-O4 121°; C2-C3-O4-C5 -67°; C3-O4-C5-C6 -165°; C5-C6-S7-H20 3°; C2-C3-C8-C9 94°, 2.6
5: C1-C2-C3-O4 -131°; C2-C3-O4-C5 -169°; C3-O4-C5-C6 -152°; C5-C6-S7-H20 168°; C2-C3-C8-C9 -87°, 4.5

Cc1ccc(C(=C=O)CCF)cc1:

1: C4-C5-C6-C7 167°; C5-C6-C9-C10 -71°; C6-C9-C10-F11 175°, 0.0
2: C4-C5-C6-C7 173°; C5-C6-C9-C10 -170°; C6-C9-C10-F11 -62°, 2.9
3: C4-C5-C6-C7 178°; C5-C6-C9-C10 -180°; C6-C9-C10-F11 179°, 4.6
4: C4-C5-C6-C7 -11°; C5-C6-C9-C10 91°; C6-C9-C10-F11 -66°, 5.8